# Geometry (computed, gas phase, Å, at the energy minimum)

20
C9H10O
C 1.619 -0.494 -1.939
C -0.892 -0.674 -1.837
C -1.223 1.214 1.538
H 0.443 -1.260 -3.487
C 2.138 0.215 2.002
O -1.752 2.229 1.940
C 0.957 0.245 2.240
H -1.435 -1.619 -1.928
C -0.809 -0.298 -0.395
H 1.678 -0.061 -0.950
H 3.181 0.189 1.806
H -0.900 -0.698 2.477
C -1.303 0.835 0.116
H -1.476 0.070 -2.383
H -1.813 1.555 -0.512
C 0.455 -0.836 -2.489
H 2.545 -0.637 -2.477
C -0.475 0.307 2.517
H -0.286 -0.996 0.250
H -0.649 0.713 3.511
SMILES: C#CCC(=O)/C=C/CC=C

20
C9H10O
O -1.129 -0.420 -1.305
H 2.990 -4.087 -0.766
H 1.334 -0.838 -2.901
H -1.028 0.528 2.514
C 1.639 -2.521 -1.694
H 1.204 0.806 1.702
H -1.575 2.056 -0.095
H 1.986 -0.188 -0.292
C 0.754 -1.511 -2.263
H -1.575 -0.202 0.992
H -2.242 3.839 1.432
C 0.463 0.429 1.006
C 0.918 -0.109 -0.136
C -1.865 2.898 1.805
C 2.358 -3.351 -1.198
C -0.968 0.590 1.427
H -1.801 2.778 2.879
C -1.502 1.921 0.977
H -0.020 -1.967 -2.876
C 0.059 -0.652 -1.207
SMILES: C#CCC(=O)/C=C\CC=C

20
C8H10O2
C -0.466 -2.028 1.212
C 0.889 1.447 -1.244
C 1.927 1.656 -0.141
C -1.448 -2.099 0.133
H -2.244 -2.795 0.389
C 0.015 0.288 -0.900
H 0.739 1.268 1.344
H 0.294 2.353 -1.355
H 1.033 -1.879 2.906
C -2.112 -0.748 -0.137
H -1.787 1.344 -0.592
O -3.310 -0.623 0.003
C -1.275 0.391 -0.560
H 2.554 0.762 -0.051
H 1.416 1.259 -2.182
O 1.334 1.983 1.099
H -0.967 -2.455 -0.781
H 0.503 -0.680 -0.857
H 2.572 2.494 -0.396
C 0.333 -1.938 2.110
SMILES: C#CCC(=O)/C=C/CCO

16
C7H7FO
C -0.252 -0.592 -1.613
F -0.299 1.590 -2.534
C 0.414 -1.067 0.687
H -1.295 2.379 3.059
H 0.906 -1.241 2.750
H 1.906 -0.096 1.854
H 0.109 -0.036 -3.636
H -0.400 -1.660 -1.734
H -1.571 0.150 -3.110
C -0.530 0.256 -2.800
C 0.157 -0.128 -0.432
C 0.883 -0.452 2.001
C -0.670 1.574 2.761
C 0.044 0.661 2.433
O 0.294 -2.268 0.580
H 0.304 0.930 -0.266
SMILES: C#CCC(=O)/C=C/CF